Relaxed molecules: calculated positions (bohr); atoms in the order of the SMILES, hydrogens last

# COCCC#COC(C)=O

Positions:
C1 0.049 7.531 2.136
O2 -1.624 6.047 0.692
C3 -0.785 3.528 0.518
C4 -2.682 2.086 -1.082
C5 -1.922 -0.555 -1.354
C6 -1.183 -2.695 -1.491
O7 -0.491 -5.083 -1.725
C8 1.758 -5.749 -0.536
C9 2.260 -8.492 -0.973
O10 3.002 -4.275 0.620
H11 -0.702 9.439 2.180
H12 1.937 7.558 1.292
H13 0.206 6.811 4.069
H14 -0.647 2.675 2.400
H15 1.091 3.443 -0.353
H16 -4.538 2.209 -0.197
H17 -2.822 2.988 -2.929
H18 2.410 -8.850 -2.991
H19 3.997 -9.017 -0.025
H20 0.687 -9.603 -0.253

Bonds of each atom but hydrogen, with their lengths:
C1: O2 2.662, H11 2.051, H12 2.068, H13 2.069
O2: C1 2.662, C3 2.661
C3: O2 2.661, C4 2.870, H14 2.071, H15 2.070
C4: C3 2.870, C5 2.762, H16 2.060, H17 2.060
C5: C4 2.762, C6 2.268
C6: C5 2.268, O7 2.497
O7: C6 2.497, C8 2.630
C8: O7 2.630, C9 2.823, O10 2.249
C9: C8 2.823, H18 2.055, H19 2.047, H20 2.056
O10: C8 2.249

Double bond: C8=O10
Triple bond: C5#C6

Angles: C1–O2–C3 111°, O2–C3–C4 108°, C3–C4–C5 111°, C4–C5–C6 176°, C5–C6–O7 177°, C6–O7–C8 116°, O7–C8–C9 109°, O7–C8–O10 123°, C9–C8–O10 128°

# O=CCC(=O)/C=C\[C@@H]1CO1

Positions:
O1 3.270 3.177 5.598
C2 4.148 2.754 3.538
C3 4.216 0.158 2.353
C4 2.121 0.016 0.383
O5 2.589 0.290 -1.850
C6 -0.448 -0.367 1.405
C7 -2.471 -1.003 0.017
C8 -2.558 -1.481 -2.718
C9 -4.737 -0.549 -4.166
O10 -4.576 -3.136 -3.471
H11 4.909 4.297 2.360
H12 3.928 -1.243 3.831
H13 6.009 -0.124 1.386
H14 -0.660 -0.138 3.427
H15 -4.270 -1.254 0.966
H16 -0.795 -1.762 -3.702
H17 -6.192 0.521 -3.202
H18 -4.488 -0.154 -6.156

Bonds of each atom but hydrogen, with their lengths:
O1: C2 2.279
C2: O1 2.279, C3 2.854, H11 2.085
C3: C2 2.854, C4 2.879, H12 2.057, H13 2.057
C4: C3 2.879, O5 2.298, C6 2.791
O5: C4 2.298
C6: C4 2.791, C7 2.534, H14 2.046
C7: C6 2.534, C8 2.778, H15 2.049
C8: C7 2.778, C9 2.777, O10 2.716, H16 2.038
C9: C8 2.777, O10 2.684, H17 2.047, H18 2.044
O10: C8 2.716, C9 2.684

Double bonds: O1=C2, C4=O5, C6=C7

Angles: O1–C2–C3 124°, C2–C3–C4 108°, C3–C4–O5 121°, C3–C4–C6 115°, O5–C4–C6 124°, C4–C6–C7 125°, C6–C7–C8 127°, C7–C8–C9 119°, C7–C8–O10 114°, C9–C8–O10 58°, C8–C9–O10 60°, C8–O10–C9 62°

# ClC/N=C/C1CC1

Positions:
Cl1 -6.663 2.987 0.810
C2 -5.126 0.288 -0.515
N3 -2.949 -0.351 0.975
C4 -0.824 -0.040 -0.102
C5 1.568 -0.605 1.166
C6 3.740 -1.562 -0.425
C7 3.807 1.071 0.580
H8 -6.492 -1.240 -0.441
H9 -4.683 0.770 -2.471
H10 -0.685 0.681 -2.046
H11 1.385 -1.322 3.066
H12 3.395 -1.812 -2.420
H13 4.956 -2.958 0.425
H14 5.068 1.489 2.126
H15 3.504 2.605 -0.732

Bonds of each atom but hydrogen, with their lengths:
Cl1: C2 3.377
C2: Cl1 3.377, N3 2.714, H8 2.051, H9 2.063
N3: C2 2.714, C4 2.403
C4: N3 2.403, C5 2.766, H10 2.078
C5: C4 2.766, C6 2.857, C7 2.858, H11 2.039
C6: C5 2.857, C7 2.819, H12 2.040, H13 2.037
C7: C5 2.858, C6 2.819, H14 2.038, H15 2.041

Double bond: N3=C4

Angles: Cl1–C2–N3 110°, C2–N3–C4 116°, N3–C4–C5 122°, C4–C5–C6 118°, C4–C5–C7 118°, C6–C5–C7 59°, C5–C6–C7 60°, C5–C7–C6 60°